## Torsional energies of O=C(Br)CO, calculated (isolated molecules, the rest relaxed at each angle, atoms numbered as in the SMILES, hydrogens last, machine-learned potential, ±0.004 eV)

{"o1_c2_c4_o5_angle_degrees": -150, "energy_ev": 0.057}
{"o1_c2_c4_o5_angle_degrees": -120, "energy_ev": 0.073}
{"o1_c2_c4_o5_angle_degrees": -90, "energy_ev": 0.149}
{"o1_c2_c4_o5_angle_degrees": -60, "energy_ev": 0.155}
{"o1_c2_c4_o5_angle_degrees": -30, "energy_ev": 0.040}
{"o1_c2_c4_o5_angle_degrees": 0, "energy_ev": 0.000}
{"o1_c2_c4_o5_angle_degrees": 30, "energy_ev": 0.040}
{"o1_c2_c4_o5_angle_degrees": 60, "energy_ev": 0.155}
{"o1_c2_c4_o5_angle_degrees": 90, "energy_ev": 0.149}
{"o1_c2_c4_o5_angle_degrees": 120, "energy_ev": 0.073}
{"o1_c2_c4_o5_angle_degrees": 150, "energy_ev": 0.057}
{"o1_c2_c4_o5_angle_degrees": 180, "energy_ev": 0.093}